A distorted molecule: calculated forces (kcal/mol/Å, ±0.2) and positions (Å); atoms in the order of the SMILES, hydrogens last

## O=C/C=C/C(=O)OCC(=O)O

Energy above the relaxed shape: 160.3 kcal/mol

| atom | Fx (kcal/mol/Å) | Fy (kcal/mol/Å) | Fz (kcal/mol/Å) | x (Å) | y (Å) | z (Å) |
| --- | --- | --- | --- | --- | --- | --- |
| O1 | -8.7 | -14.8 | -6.3 | -3.892 | 1.396 | 2.582 |
| C2 | 67.3 | 71.0 | 8.5 | -3.309 | 0.527 | 1.973 |
| C3 | -40.2 | 112.9 | 17.9 | -1.886 | 0.746 | 1.485 |
| C4 | -13.9 | -48.0 | 12.3 | -1.180 | -0.198 | 0.968 |
| C5 | -34.2 | 64.4 | -30.4 | 0.166 | -0.011 | 0.502 |
| O6 | 11.8 | -29.1 | 15.6 | 0.628 | 1.116 | 0.367 |
| O7 | 62.0 | 2.8 | 13.4 | 0.637 | -1.095 | -0.038 |
| C8 | -376.2 | -287.9 | -359.3 | 1.999 | -0.790 | -0.502 |
| C9 | 347.3 | -54.1 | 233.4 | 1.722 | -0.278 | -2.099 |
| O10 | -353.7 | 79.5 | -183.2 | 0.888 | 0.043 | -2.671 |
| O11 | 64.8 | -150.1 | 521.9 | 2.964 | 0.040 | -2.584 |
| H12 | -36.5 | -56.3 | -6.6 | -3.627 | -0.429 | 1.764 |
| H13 | -13.3 | -38.2 | 11.7 | -1.506 | 1.826 | 1.446 |
| H14 | 14.2 | -28.3 | -9.0 | -1.739 | -1.107 | 0.965 |
| H15 | 42.2 | -62.7 | -5.4 | 2.293 | -1.744 | -0.664 |
| H16 | 293.9 | 310.3 | 273.8 | 2.490 | -0.309 | -0.071 |
| H17 | -26.9 | 128.7 | -508.3 | 2.934 | 0.220 | -3.318 |